# Enthalpies of homolysis (computed, gas phase, 298.15 K, ±0.5 kcal/mol)

## COC(=O)C(O)CC(C)=O

| bond | radicals formed | enthalpy of homolysis (kcal/mol) |
| --- | --- | --- |
| C-O | methyl radical, [CH3] + CC(=O)CC(O)C([O])=O | 89.1 |
| C-O | methoxy radical, C[O] + CC(=O)CC(O)[C]=O | 100.9 |
| C-C | CO[C]=O + CC(=O)C[CH]O | 88.5 |
| C-O | COC(=O)[CH]CC(C)=O + hydroxyl radical, [OH] | 90.7 |
| C-C | COC(=O)[CH]O + [CH2]C(C)=O | 71.0 |
| C-C | [CH2]C(O)C(=O)OC + acetyl radical, C[C]=O | 85.3 |
| C-C | COC(=O)C(O)C[C]=O + methyl radical, [CH3] | 85.8 |
| C-H | [CH2]OC(=O)C(O)CC(C)=O + hydrogen atom, [H] | 100.6 |
| C-H | COC(=O)[C](O)CC(C)=O + hydrogen atom, [H] | 84.2 |
| O-H | COC(=O)C([O])CC(C)=O + hydrogen atom, [H] | 109.0 |
| C-H | COC(=O)C(O)[CH]C(C)=O + hydrogen atom, [H] | 96.0 |
| C-H | [CH2]C(=O)CC(O)C(=O)OC + hydrogen atom, [H] | 96.5 |

## NC(C(=O)NCO)C(F)(F)F

| bond | radicals formed | enthalpy of homolysis (kcal/mol) |
| --- | --- | --- |
| C-N | amino radical, [NH2] + O=C([CH]C(F)(F)F)NCO | 86.1 |
| C-C | N[CH]C(F)(F)F + O=[C]NCO | 79.4 |
| C-N | NC([C]=O)C(F)(F)F + [NH]CO | 100.1 |
| C-N | [NH]C(=O)C(N)C(F)(F)F + [CH2]O | 100.1 |
| C-O | [CH2]NC(=O)C(N)C(F)(F)F + hydroxyl radical, [OH] | 92.2 |
| C-C | N[CH]C(=O)NCO + F[C](F)F | 82.5 |
| C-F | NC([C](F)F)C(=O)NCO + fluorine atom, [F] | 125.8 |
| N-H | [NH]C(C(=O)NCO)C(F)(F)F + hydrogen atom, [H] | 103.0 |
| C-H | N[C](C(=O)NCO)C(F)(F)F + hydrogen atom, [H] | 82.6 |
| N-H | NC(C(=O)[N]CO)C(F)(F)F + hydrogen atom, [H] | 110.4 |
| C-H | NC(C(=O)N[CH]O)C(F)(F)F + hydrogen atom, [H] | 93.9 |
| O-H | NC(C(=O)NC[O])C(F)(F)F + hydrogen atom, [H] | 107.6 |